Calculated conformers (isolated molecules, atoms numbered as in the SMILES, hydrogens last, ±0.4 kJ/mol)

**CO[C@H]1C[C@@H](CCO)[C@](C)([Si](C)(C)C)S1**

conformer	shape	energy above the lowest (kJ/mol)
1	C1-O2-C3-C4 173°; C4-C5-C6-C7 -65°; C5-C6-C7-O8 -60°; C6-C7-O8-H27 -179°; C5-C9-Si11-C12 88°	0.0
2	C1-O2-C3-C4 175°; C4-C5-C6-C7 -56°; C5-C6-C7-O8 -57°; C6-C7-O8-H27 72°; C5-C9-Si11-C12 70°	8.4
3	C1-O2-C3-C4 176°; C4-C5-C6-C7 -56°; C5-C6-C7-O8 -166°; C6-C7-O8-H27 -172°; C5-C9-Si11-C12 -171°	9.3
4	C1-O2-C3-C4 -58°; C4-C5-C6-C7 -78°; C5-C6-C7-O8 -65°; C6-C7-O8-H27 178°; C5-C9-Si11-C12 -164°	9.8
5	C1-O2-C3-C4 173°; C4-C5-C6-C7 -178°; C5-C6-C7-O8 53°; C6-C7-O8-H27 66°; C5-C9-Si11-C12 -158°	11.6

**CC1=CCC[C@H]1B(O)O**

conformer	shape	energy above the lowest (kJ/mol)
1	C5-C6-B7-O8 85°; C6-B7-O8-H19 3°; C6-B7-O9-H20 177°	0.0
2	C5-C6-B7-O8 -165°; C6-B7-O8-H19 3°; C6-B7-O9-H20 177°	6.5
3	C5-C6-B7-O8 -99°; C6-B7-O8-H19 -3°; C6-B7-O9-H20 -176°	9.3

**CC(=O)Nc1cccc2ccc(F)cc12**

conformer	shape	energy above the lowest (kJ/mol)
1	C1-C2-N4-C5 179°; C2-N4-C5-C6 2°	0.0
2	C1-C2-N4-C5 -178°; C2-N4-C5-C6 -3°	0.2
3	C1-C2-N4-C5 7°; C2-N4-C5-C6 -101°	4.5
4	C1-C2-N4-C5 -1°; C2-N4-C5-C6 -59°	4.8
5	C1-C2-N4-C5 171°; C2-N4-C5-C6 -114°	5.2

**CC(=O)N[C@H]1CO[C@H](C(N)=O)C1**

conformer	shape	energy above the lowest (kJ/mol)
1	C1-C2-N4-C5 176°; C2-N4-C5-C6 169°; O7-C8-C9-N10 0°; C8-C9-N10-H21 174°	0.0
2	C1-C2-N4-C5 174°; C2-N4-C5-C6 168°; O7-C8-C9-N10 -4°; C8-C9-N10-H21 11°	0.1
3	C1-C2-N4-C5 175°; C2-N4-C5-C6 71°; O7-C8-C9-N10 4°; C8-C9-N10-H21 2°	0.8
4	C1-C2-N4-C5 -176°; C2-N4-C5-C6 -66°; O7-C8-C9-N10 1°; C8-C9-N10-H21 179°	5.0